Bond lengths and angles, calculated (gas phase, atoms numbered as in the SMILES, hydrogens last)

CC(=O)O/C=C\C=C\c1ccc(N)cc1:

bond,length (Å)
C1-C2,1.497
C2=O3,1.199
C2-O4,1.361
O4-C5,1.382
C5=C6,1.337
C6-C7,1.445
C7=C8,1.346
C8-C9,1.459
C9:C10,1.398
C10:C11,1.387
C11:C12,1.394
C12-N13,1.395
C12:C14,1.399
C14:C15,1.383
C15:C9,1.401
C1-H16,1.084
C1-H17,1.088
C1-H18,1.088
C5-H19,1.077
C6-H20,1.082
C7-H21,1.082
C8-H22,1.086
C10-H23,1.083
C11-H24,1.082
N13-H25,1.006
N13-H26,1.006
C14-H27,1.083
C15-H28,1.081

angle,value (degrees)
C1-C2-O3,126.1
C1-C2-O4,110.1
O3-C2-O4,123.8
C2-O4-C5,117.0
O4-C5-C6,119.8
C5-C6-C7,125.4
C6-C7-C8,122.3
C7-C8-C9,127.0
C8-C9-C10,119.2
C8-C9-C15,123.4
C10-C9-C15,117.3
C9-C10-C11,121.8
C10-C11-C12,120.3
C11-C12-N13,120.9

Oc1ccc2cc(Br)oc2c1:

bond,length (Å)
O1-C2,1.365
C2:C3,1.403
C3:C4,1.386
C4:C5,1.395
C5:C6,1.442
C6:C7,1.350
C7-Br8,1.850
C7:O9,1.366
O9:C10,1.367
C10:C11,1.382
C11:C2,1.388
C10:C5,1.397
O1-H12,0.959
C3-H13,1.083
C4-H14,1.080
C6-H15,1.075
C11-H16,1.079

angle,value (degrees)
O1-C2-C3,121.6
O1-C2-C11,116.9
C3-C2-C11,121.6
C2-C3-C4,121.1
C3-C4-C5,118.6
C4-C5-C6,135.9
C4-C5-C10,118.4
C6-C5-C10,105.7
C5-C6-C7,105.1
C6-C7-Br8,131.0
C6-C7-O9,113.4
Br8-C7-O9,115.6
C7-O9-C10,105.2
O9-C10-C11,124.9

CP(C)[C@@H](S[C@@H]1C[C@@H]2CCCC[C@@H]21)c1nc(C#N)no1:

bond,length (Å)
C1-P2,1.832
P2-C3,1.838
P2-C4,1.870
C4-S5,1.822
S5-C6,1.801
C6-C7,1.542
C7-C8,1.545
C8-C9,1.519
C9-C10,1.525
C10-C11,1.525
C11-C12,1.524
C12-C13,1.525
C4-C14,1.478
C14:N15,1.300
N15:C16,1.369
C16-C17,1.431
C17#N18,1.156
C16:N19,1.309
N19:O20,1.389
C13-C6,1.558
O20:C14,1.342
C13-C8,1.554
C1-H21,1.089
C1-H22,1.089
C1-H23,1.091
C3-H24,1.090
C3-H25,1.090
C3-H26,1.091
C4-H27,1.092
C6-H28,1.089
C7-H29,1.088
C7-H30,1.091
C8-H31,1.091
C9-H32,1.094
C9-H33,1.093
C10-H34,1.091
C10-H35,1.094
C11-H36,1.094
C11-H37,1.091
C12-H38,1.093
C12-H39,1.093
C13-H40,1.088

angle,value (degrees)
C1-P2-C3,99.6
C1-P2-C4,96.9
C3-P2-C4,98.1
P2-C4-S5,112.1
P2-C4-C14,112.8
S5-C4-C14,111.6
C4-S5-C6,103.6
S5-C6-C7,113.2
S5-C6-C13,122.9
C7-C6-C13,88.5
C6-C7-C8,87.3
C7-C8-C9,121.2
C7-C8-C13,88.6
C9-C8-C13,118.6

CP(C)[C@@H](S[C@@H]1C[C@H]2CCCC[C@H]21)c1nc(C#N)no1:

bond,length (Å)
C1-P2,1.833
P2-C3,1.831
P2-C4,1.874
C4-S5,1.815
S5-C6,1.798
C6-C7,1.549
C7-C8,1.546
C8-C9,1.529
C9-C10,1.525
C10-C11,1.525
C11-C12,1.526
C12-C13,1.517
C4-C14,1.482
C14:N15,1.299
N15:C16,1.368
C16-C17,1.431
C17#N18,1.156
C16:N19,1.309
N19:O20,1.389
C13-C6,1.544
O20:C14,1.343
C13-C8,1.553
C1-H21,1.090
C1-H22,1.089
C1-H23,1.089
C3-H24,1.089
C3-H25,1.090
C3-H26,1.088
C4-H27,1.092
C6-H28,1.091
C7-H29,1.089
C7-H30,1.090
C8-H31,1.089
C9-H32,1.094
C9-H33,1.091
C10-H34,1.095
C10-H35,1.091
C11-H36,1.090
C11-H37,1.094
C12-H38,1.093
C12-H39,1.093
C13-H40,1.093

angle,value (degrees)
C1-P2-C3,100.5
C1-P2-C4,98.9
C3-P2-C4,101.5
P2-C4-S5,114.9
P2-C4-C14,109.5
S5-C4-C14,110.6
C4-S5-C6,100.3
S5-C6-C7,120.8
S5-C6-C13,114.2
C7-C6-C13,88.1
C6-C7-C8,87.6
C7-C8-C9,112.8
C7-C8-C13,87.9
C9-C8-C13,112.7

C=C(C)CCC(C)(C)C:

bond,length (Å)
C1=C2,1.335
C2-C3,1.501
C2-C4,1.505
C4-C5,1.520
C5-C6,1.536
C6-C7,1.528
C6-C8,1.528
C6-C9,1.527
C1-H10,1.081
C1-H11,1.080
C3-H12,1.088
C3-H13,1.092
C3-H14,1.092
C4-H15,1.094
C4-H16,1.094
C5-H17,1.094
C5-H18,1.094
C7-H19,1.091
C7-H20,1.091
C7-H21,1.091
C8-H22,1.090
C8-H23,1.091
C8-H24,1.091
C9-H25,1.090
C9-H26,1.091
C9-H27,1.091

angle,value (degrees)
C1-C2-C3,121.5
C1-C2-C4,124.0
C3-C2-C4,114.6
C2-C4-C5,115.7
C4-C5-C6,115.8
C5-C6-C7,107.7
C5-C6-C8,111.0
C5-C6-C9,111.0
C7-C6-C8,108.8
C7-C6-C9,108.8
C8-C6-C9,109.5